# Calculated vibrations (isolated molecules, harmonic)

## CCC(=O)OC(=O)CC(F)F, C6H8F2O3

Frequencies (harmonic, cm-1): 24, 47, 53, 60, 102, 126, 197, 227, 248, 278, 366, 457, 494, 515, 562, 600, 641, 728, 797, 831, 907, 956, 1007, 1060, 1083, 1108, 1120, 1127, 1157, 1218, 1254, 1297, 1354, 1392, 1406, 1428, 1452, 1462, 1463, 1505, 1511, 1801, 1880, 3053, 3060, 3080, 3096, 3130, 3142, 3143, 3146
Zero-point energy: 88.8 kcal/mol
Entropy at 298.15 K (vibrations below 60 cm^-1 counted as 60): 459.1 J/(mol K)
Rotational constants (GHz): 2.877, 0.461, 0.429

## O=C(/C=C\[C@H](O)B(O)O)[N+](=O)[O-], C4H6BNO6

Frequencies (harmonic, cm-1): 23, 30, 52, 66, 139, 166, 226, 258, 295, 377, 391, 406, 454, 482, 540, 560, 587, 609, 659, 682, 692, 812, 824, 841, 909, 932, 1020, 1027, 1064, 1072, 1142, 1154, 1259, 1317, 1349, 1363, 1429, 1447, 1484, 1626, 1654, 1826, 2935, 3157, 3228, 3741, 3797, 3859
Zero-point energy: 77.1 kcal/mol
Entropy at 298.15 K (vibrations below 60 cm^-1 counted as 60): 457.8 J/(mol K)
Rotational constants (GHz): 2.322, 0.411, 0.378